# Heats of reaction (calculated, isolated molecules, 298.15 K, from a machine-learned potential, ±0.02 eV)

reaction: heat of reaction (eV)
CC(C)(CO)CCO + methane, C → CCC(C)(C)CO + methanol, CO: 0.354
CC(C)(CO)CCO + chlorine, ClCl → CC(C)(CO)CC(O)Cl + hydrogen chloride, Cl: -1.459
CC(C)(CO)CCO → CC(C)(CO)CC=O + hydrogen, [H][H]: 0.787
CC(C)(CO)CCO + chlorine, ClCl → CC(CO)(CCl)CCO + hydrogen chloride, Cl: -1.121
CC(C)(CO)CCl + methane, C → CC(C)CO + chloroethane, CCCl: 0.255
CC(C)(CO)CCl → CC(C)(C=O)CCl + hydrogen, [H][H]: 0.792
CC(C)(CO)CCl + chlorine, ClCl → CC(C)(CCl)C(O)Cl + hydrogen chloride, Cl: -1.458
CC(C)(CO)CCl + water, O → CC(C)(CO)CO + hydrogen chloride, Cl: 0.242
CC(C)(CO)CF + methane, C → CC(C)CF + ethanol, CCO: 0.243
CC(C)(CO)CF + chlorine, ClCl → CC(C)(CO)C(F)Cl + hydrogen chloride, Cl: -1.353
CC(C)(CO)CF → CC(C)(C=O)CF + hydrogen, [H][H]: 0.788
CC(C)(CO)CF + chlorine, ClCl → CC(CO)(CF)CCl + hydrogen chloride, Cl: -1.231